**Isomers (computed, isolated molecules, 298.15 K)**

C2H3NO3 (±0.16 kcal/mol):

isomer	enthalpy above the lowest of these (kcal/mol)
O=C(O)/C=N/O	0.0
O=C(O)/C=N\O	2.5

C11H11N5O4S (±0.3 kcal/mol):

isomer	enthalpy above the lowest of these (kcal/mol)
O=S(=O)(Nc1cnccc1/C=N/O)c1cc(CO)ncn1	0.0
O=S(=O)(Nc1cnccc1/C=N\O)c1cc(CO)ncn1	3.1

C12H21ClO3S3 (±0.3 kcal/mol):

isomer	enthalpy above the lowest of these (kcal/mol)
CS[C@H]1OCC[C@@](Cl)(C=O)[C@H](S)[C@]1(S)C(C)(C)CO	0.0
CS[C@H]1OCC[C@](Cl)(C=O)[C@@H](S)[C@]1(S)C(C)(C)CO	0.8
CS[C@H]1OCC[C@](Cl)(C=O)[C@H](S)[C@]1(S)C(C)(C)CO	1.2
CS[C@H]1OCC[C@](Cl)(C=O)[C@H](S)[C@@]1(S)C(C)(C)CO	4.1

C6H7F3O3 (±0.5 kcal/mol):

isomer	enthalpy above the lowest of these (kcal/mol)
O=C(O)[C@H]1C[C@H](C(F)(F)F)CO1	0.0
O=C1O[C@H](C(F)(F)F)C[C@H]1CO	0.9
O=C1O[C@H](CO)C[C@H]1C(F)(F)F	1.3
CO[C@H]1C[C@H](C(F)(F)F)C(=O)O1	5.1
CO[C@H]1C[C@H](C(F)(F)F)OC1=O	14.3
O=C1[C@H](OC(F)(F)F)CC[C@H]1O	14.5

C4H5ClO2 (±0.17 kcal/mol):

isomer	enthalpy above the lowest of these (kcal/mol)
O=C/C=C/[C@H](O)Cl	0.0
O=C/C=C\[C@H](O)Cl	1.3

C17H31NO2S (±0.9 kcal/mol):

isomer	enthalpy above the lowest of these (kcal/mol)
C[C@@H]1CC[C@H](S(=O)(=O)N[C@H]2CC[C@@H]3CCCC[C@@H]3C2)CC1	0.0
CC(C)(C)[C@H]1CC[C@H]2[C@H](S(C)(=O)=O)CC[C@@H]3CCN[C@@]32C1	12.2

C9H10N4O5 (±0.8 kcal/mol):

isomer	enthalpy above the lowest of these (kcal/mol)
O=C(N[C@H]1CCC[C@@]2(C(=O)O)O[C@@H]12)c1nnon1	0.0
N[C@H](C(=O)NCc1ccc([N+](=O)[O-])cc1)[N+](=O)[O-]	50.6

C6H13FO (±0.4 kcal/mol):

isomer	enthalpy above the lowest of these (kcal/mol)
CC[C@H](F)CCCO	0.0
CC[C@H](CO)CCF	4.2